Computed electron affinities of radicals (isolated molecules, 298.15 K, from a machine-learned potential, ±0.019 eV)

radical: anion, electron affinity (eV)
CN(C=C[O])CCCO: CN(C=C[O-])CCCO, 1.707
CN(C=C[S])CN: CN(C=C[S-])CN, 1.755
CN(C=CS)C[NH]: CN(C=CS)C[NH-], 1.642